Conformers of C#CCN(C)/C(=C/CCO)[C@]1(NC2CCCCC2)CCCN1 (computed, gas phase, atoms numbered as in the SMILES, hydrogens last, machine-learned potential, ±0.1 kcal/mol):

conformer: shape | energy above the lowest (kcal/mol)
1: C2-C3-N4-C5 -64°; C3-N4-C6-C7 -104°; C6-C7-C8-C9 -111°; C7-C8-C9-O10 62°; C8-C9-O10-H34 -67°; N12 on C13 equatorial; hydrogen bond N12-H···O10 2.29 Å | 0.00
2: C2-C3-N4-C5 -68°; C3-N4-C6-C7 -111°; C6-C7-C8-C9 -120°; C7-C8-C9-O10 -175°; C8-C9-O10-H34 -176°; N12 on C13 equatorial | 3.50
3: C2-C3-N4-C5 -64°; C3-N4-C6-C7 -109°; C6-C7-C8-C9 -148°; C7-C8-C9-O10 -65°; C8-C9-O10-H34 174°; N12 on C13 equatorial | 4.89
4: C2-C3-N4-C5 -72°; C3-N4-C6-C7 -108°; C6-C7-C8-C9 -73°; C7-C8-C9-O10 -52°; C8-C9-O10-H34 57°; N12 on C13 equatorial | 5.55
5: C2-C3-N4-C5 -59°; C3-N4-C6-C7 -108°; C6-C7-C8-C9 -147°; C7-C8-C9-O10 180°; C8-C9-O10-H34 -67°; N12 on C13 equatorial | 5.91